Effects of one substituent (computed, gas phase, 298.15 K, machine-learned potential, ±0.5 kcal/mol)

Bond dissociation enthalpy:

substituent: molecule; product; bond dissociation enthalpy (kcal/mol)
4-aminophenyl: Nc1ccc(C=C=CCF)cc1; Nc1ccc(C=C=[C]CF)cc1 + [H]; 83.3
vinyl: C=CC=C=CCF; C=CC=C=[C]CF + [H]; 84.0
4-methylphenyl: Cc1ccc(C=C=CCF)cc1; Cc1ccc(C=C=[C]CF)cc1 + [H]; 84.3
ethynyl: C#CC=C=CCF; C#CC=C=[C]CF + [H]; 85.5
acetyl: CC(=O)C=C=CCF; CC(=O)C=C=[C]CF + [H]; 88.3
carbamoyl: NC(=O)C=C=CCF; NC(=O)C=C=[C]CF + [H]; 88.8
methylsulfinyl: CS(=O)C=C=CCF; CS(=O)C=C=[C]CF + [H]; 89.7
benzyl: FCC=C=CCc1ccccc1; FC[C]=C=CCc1ccccc1 + [H]; 90.6
ethyl: CCC=C=CCF; CCC=C=[C]CF + [H]; 90.9

hydroxy: Nc1ccc2cccc(O)c2c1; Nc1[c]cc2cccc(O)c2c1 + [H]; 113.0
dimethylamino: CN(C)c1cccc2ccc(N)cc12; CN(C)c1cccc2c[c]c(N)cc12 + [H]; 113.0
methoxy: COc1cccc2ccc(N)cc12; COc1cccc2c[c]c(N)cc12 + [H]; 113.1
carbamoyl: NC(=O)c1cccc2ccc(N)cc12; NC(=O)c1cccc2c[c]c(N)cc12 + [H]; 113.1
H: Nc1ccc2ccccc2c1; Nc1[c]cc2ccccc2c1 + [H]; 113.1
benzyl: Nc1ccc2cccc(Cc3ccccc3)c2c1; Nc1[c]cc2cccc(Cc3ccccc3)c2c1 + [H]; 113.1
cyclopropyl: Nc1ccc2cccc(C3CC3)c2c1; Nc1[c]cc2cccc(C3CC3)c2c1 + [H]; 113.1
formyl: Nc1ccc2cccc(C=O)c2c1; Nc1[c]cc2cccc(C=O)c2c1 + [H]; 113.1
phenyl: Nc1ccc2cccc(-c3ccccc3)c2c1; Nc1[c]cc2cccc(-c3ccccc3)c2c1 + [H]; 113.1
hydroxymethyl: Nc1ccc2cccc(CO)c2c1; Nc1[c]cc2cccc(CO)c2c1 + [H]; 113.1
amino: Nc1ccc2cccc(N)c2c1; Nc1[c]cc2cccc(N)c2c1 + [H]; 113.1
acetyl: CC(=O)c1cccc2ccc(N)cc12; CC(=O)c1cccc2c[c]c(N)cc12 + [H]; 113.1
methyl: Cc1cccc2ccc(N)cc12; Cc1cccc2c[c]c(N)cc12 + [H]; 113.1
ethyl: CCc1cccc2ccc(N)cc12; CCc1cccc2c[c]c(N)cc12 + [H]; 113.1
isopropyl: CC(C)c1cccc2ccc(N)cc12; CC(C)c1cccc2c[c]c(N)cc12 + [H]; 113.2
vinyl: C=Cc1cccc2ccc(N)cc12; C=Cc1cccc2c[c]c(N)cc12 + [H]; 113.2
methoxycarbonyl: COC(=O)c1cccc2ccc(N)cc12; COC(=O)c1cccc2c[c]c(N)cc12 + [H]; 113.2
fluoro: Nc1ccc2cccc(F)c2c1; Nc1[c]cc2cccc(F)c2c1 + [H]; 113.2
methylthio: CSc1cccc2ccc(N)cc12; CSc1cccc2c[c]c(N)cc12 + [H]; 113.2
ethynyl: C#Cc1cccc2ccc(N)cc12; C#Cc1cccc2c[c]c(N)cc12 + [H]; 113.2
aminomethyl: NCc1cccc2ccc(N)cc12; NCc1cccc2c[c]c(N)cc12 + [H]; 113.2
acetoxy: CC(=O)Oc1cccc2ccc(N)cc12; CC(=O)Oc1cccc2c[c]c(N)cc12 + [H]; 113.2
carboxy: Nc1ccc2cccc(C(=O)O)c2c1; Nc1[c]cc2cccc(C(=O)O)c2c1 + [H]; 113.2
tert-butyl: CC(C)(C)c1cccc2ccc(N)cc12; CC(C)(C)c1cccc2c[c]c(N)cc12 + [H]; 113.2
mercapto: Nc1ccc2cccc(S)c2c1; Nc1[c]cc2cccc(S)c2c1 + [H]; 113.3
chloro: Nc1ccc2cccc(Cl)c2c1; Nc1[c]cc2cccc(Cl)c2c1 + [H]; 113.3
bromo: Nc1ccc2cccc(Br)c2c1; Nc1[c]cc2cccc(Br)c2c1 + [H]; 113.3
trifluoromethyl: Nc1ccc2cccc(C(F)(F)F)c2c1; Nc1[c]cc2cccc(C(F)(F)F)c2c1 + [H]; 113.4
methylsulfonyl: CS(=O)(=O)c1cccc2ccc(N)cc12; CS(=O)(=O)c1cccc2c[c]c(N)cc12 + [H]; 113.4
acetamido: CC(=O)Nc1cccc2ccc(N)cc12; CC(=O)Nc1cccc2c[c]c(N)cc12 + [H]; 113.4
cyano: N#Cc1cccc2ccc(N)cc12; N#Cc1cccc2c[c]c(N)cc12 + [H]; 113.4
nitro: Nc1ccc2cccc([N+](=O)[O-])c2c1; Nc1[c]cc2cccc([N+](=O)[O-])c2c1 + [H]; 113.4

Loss of hydrogen from the alcohol:

substituent: molecule; product; reaction enthalpy (kcal/mol)
tert-butyl: CC(C)(C)CC(O)Br; CC(C)(C)CC(=O)Br + [H][H]; 9.5
H: CC(O)Br; CC(=O)Br + [H][H]; 11.2
allyl: C=CCCC(O)Br; C=CCCC(=O)Br + [H][H]; 11.6
vinyl: C=CCC(O)Br; C=CCC(=O)Br + [H][H]; 12.9
4-cyanophenyl: N#Cc1ccc(CC(O)Br)cc1; N#Cc1ccc(CC(=O)Br)cc1 + [H][H]; 13.0
trifluoromethoxy: OC(Br)COC(F)(F)F; O=C(Br)COC(F)(F)F + [H][H]; 14.8
chloro: OC(Br)CCl; O=C(Br)CCl + [H][H]; 14.9
acetyl: CC(=O)CC(O)Br; CC(=O)CC(=O)Br + [H][H]; 16.5
methylsulfonyl: CS(=O)(=O)CC(O)Br; CS(=O)(=O)CC(=O)Br + [H][H]; 17.4